Bonds broken and formed (calculated, isolated molecules, 298.15 K, bond dissociation enthalpies in kJ/mol, ±2 kJ/mol)

CCc1occc1N=Cc1ccccc1 + hydrogen, [H][H] -> 2-ethylfuran, CCc1ccco1 + N=Cc1ccccc1: ΔH -30 kJ/mol
  broken: C-N in CCc1occc1N=Cc1ccccc1 418, H-H in hydrogen, [H][H] 435
  formed: C-H in 2-ethylfuran, CCc1ccco1 501, N-H in N=Cc1ccccc1 382

CC(O)C(C)O + hydrogen, [H][H] -> 2 ethanol, CCO: ΔH -3 kJ/mol
  broken: C-C in CC(O)C(C)O 354, H-H in hydrogen, [H][H] 435
  formed: C-H in ethanol, CCO 396, C-H in ethanol, CCO 396